Enthalpies of isomers (computed, gas phase, 298.15 K):

**C13H12O2 (±0.03 eV)**

| isomer | enthalpy above the lowest of these (eV) |
| --- | --- |
| Cc1ccc(CC(=O)c2ccco2)cc1 | 0.000 |
| CC#C[C@@H](O)/C=C/C(=O)c1ccccc1 | 1.859 |
| C#CCC(=O)/C=C/[C@@H](O)c1ccccc1 | 1.984 |

**C2H5NOS (±0.007 eV)**

| isomer | enthalpy above the lowest of these (eV) |
| --- | --- |
| C/[N+]([O-])=C/S | 0.000 |
| C/[N+]([O-])=C\S | 0.334 |

**C16H23ClN4O2 (±0.014 eV)**

| isomer | enthalpy above the lowest of these (eV) |
| --- | --- |
| COc1cccc(Cl)c1CN[C@@H]1C[C@@H](/C=N\O)N[C@H]2CCN[C@H]21 | 0.000 |
| COc1cccc(Cl)c1CN[C@@H]1C[C@@H](/C=N\O)N[C@@H]2CCN[C@H]12 | 0.018 |
| COc1cccc(Cl)c1CN[C@@H]1C[C@@H](/C=N\O)N[C@@H]2CCN[C@@H]12 | 0.085 |
| COc1cccc(Cl)c1CN[C@@H]1C[C@@H](/C=N\O)N[C@H]2CCN[C@@H]21 | 0.135 |